Calculated reaction thermochemistry (gas phase, 298.15 K, ±0.03 eV)

reaction: heat of reaction (eV) | Gibbs energy of reaction (eV)
COCC(O)CO + chlorine, ClCl → COCC(O)C(O)Cl + hydrogen chloride, Cl: -1.478 | -1.437
CS(=O)(=O)OCCc1ccccc1 + ammonia, N → NCCc1ccccc1 + CS(=O)(=O)O: 0.112 | 0.013
CSc1ccncc1N + hydrogen peroxide, OO → CS(=O)c1ccncc1N + water, O: -2.237 | -2.152
NCCP + methane, C → CCP + methylamine, CN: 0.217 | 0.139